# Calculated torsional profiles (gas phase, the rest relaxed at each angle, atoms numbered as in the SMILES, hydrogens last, from a machine-learned potential, ±0.4 kJ/mol)

## CSC1=CC(=O)C=CC1=O

C1-S2-C3-C4 angle (degrees),energy (kJ/mol)
-120,17
-60,27
0,0
60,27
120,17
180,18

## CC(C)(C)[C@@H]1COC(=O)C1

C1-C2-C5-C6 angle (degrees),energy (kJ/mol)
-120,23
-60,0
0,23
60,0
120,23
180,0

## C#CC[C@@H]1C[C@@H]1C(C)C

C5-C6-C7-C8 angle (degrees),energy (kJ/mol)
-120,22
-60,17
0,14
60,3
120,17
180,17